**Bond lengths and angles, calculated (gas phase, atoms numbered as in the SMILES, hydrogens last)**

**FC/C=C\[C@H]1CO1**

bond	length (Å)
F1-C2	1.392
C2-C3	1.496
C3=C4	1.333
C4-C5	1.479
C5-C6	1.467
C6-O7	1.428
O7-C5	1.429
C2-H8	1.085
C2-H9	1.089
C3-H10	1.083
C4-H11	1.084
C5-H12	1.085
C6-H13	1.082
C6-H14	1.082

angle	value (degrees)
F1-C2-C3	108.0
C2-C3-C4	126.8
C3-C4-C5	125.8
C4-C5-C6	120.9
C4-C5-O7	117.6
C6-C5-O7	59.1
C5-C6-O7	59.1
C6-O7-C5	61.8

**FC/C=C/CCl**

bond	length (Å)
F1-C2	1.391
C2-C3	1.488
C3=C4	1.332
C4-C5	1.486
C5-Cl6	1.795
C2-H7	1.090
C2-H8	1.089
C3-H9	1.084
C4-H10	1.084
C5-H11	1.086
C5-H12	1.085

angle	value (degrees)
F1-C2-C3	109.8
C2-C3-C4	123.0
C3-C4-C5	123.1
C4-C5-Cl6	110.5

**FC/C=C\CCl**

bond	length (Å)
F1-C2	1.392
C2-C3	1.489
C3=C4	1.335
C4-C5	1.488
C5-Cl6	1.797
C2-H7	1.087
C2-H8	1.090
C3-H9	1.083
C4-H10	1.083
C5-H11	1.083
C5-H12	1.086

angle	value (degrees)
F1-C2-C3	109.4
C2-C3-C4	126.5
C3-C4-C5	126.1
C4-C5-Cl6	110.4

**FC/C=C/Oc1ccccc1**

bond	length (Å)
F1-C2	1.395
C2-C3	1.483
C3=C4	1.330
C4-O5	1.362
O5-C6	1.376
C6:C7	1.389
C7:C8	1.393
C8:C9	1.388
C9:C10	1.393
C10:C11	1.387
C11:C6	1.390
C2-H12	1.089
C2-H13	1.090
C3-H14	1.081
C4-H15	1.085
C7-H16	1.080
C8-H17	1.081
C9-H18	1.080
C10-H19	1.081
C11-H20	1.080

angle	value (degrees)
F1-C2-C3	110.3
C2-C3-C4	120.8
C3-C4-O5	121.5
C4-O5-C6	117.1
O5-C6-C7	122.6
O5-C6-C11	116.4
C7-C6-C11	121.0
C6-C7-C8	119.0
C7-C8-C9	120.6
C8-C9-C10	119.6
C9-C10-C11	120.4
C10-C11-C6	119.3

**FC/C=C\Oc1ccccc1**

bond	length (Å)
F1-C2	1.393
C2-C3	1.487
C3=C4	1.330
C4-O5	1.367
O5-C6	1.376
C6:C7	1.389
C7:C8	1.393
C8:C9	1.388
C9:C10	1.393
C10:C11	1.387
C11:C6	1.390
C2-H12	1.090
C2-H13	1.087
C3-H14	1.080
C4-H15	1.083
C7-H16	1.080
C8-H17	1.081
C9-H18	1.080
C10-H19	1.081
C11-H20	1.080

angle	value (degrees)
F1-C2-C3	109.4
C2-C3-C4	124.0
C3-C4-O5	121.5
C4-O5-C6	116.9
O5-C6-C7	122.5
O5-C6-C11	116.4
C7-C6-C11	121.0
C6-C7-C8	119.0
C7-C8-C9	120.6
C8-C9-C10	119.6
C9-C10-C11	120.4
C10-C11-C6	119.3

**FC/C=C/[SiH3]**

bond	length (Å)
F1-C2	1.380
C2-C3	1.492
C3=C4	1.337
C4-Si5	1.852
C2-H6	1.091
C2-H7	1.091
C3-H8	1.086
C4-H9	1.085
Si5-H10	1.476
Si5-H11	1.476
Si5-H12	1.477

angle	value (degrees)
F1-C2-C3	111.5
C2-C3-C4	124.8
C3-C4-Si5	122.2